# Heats of reaction (calculated, isolated molecules, 298.15 K, ±0.03 eV)

reaction,ΔH (eV)
CN(C)C1CCCC(C2CC2)C1 + [H][H] (hydrogen) = CCCC1CCCC(N(C)C)C1,-1.528
CN(C)C1CCCC(C2CC2)C1 + ClCl (chlorine) = CN(C)C1CCCC(Cl)(C2CC2)C1 + Cl (hydrogen chloride),-1.434
CN(C)C1CCCC(C2CC2)C1 + ClCl (chlorine) = CN(C)C1CCCC(C2(Cl)CC2)C1 + Cl (hydrogen chloride),-1.327
CN(C)C1CCCC(C2CC2)C1 + [H][H] (hydrogen) = CC(C)C1CCCC(N(C)C)C1,-1.541
CC(C)c1ccnc(CN)c1 + ClCl (chlorine) = CC(C)c1ccnc(C(N)Cl)c1 + Cl (hydrogen chloride),-1.520
CC(C)c1ccnc(CN)c1 + C (methane) = CCC (propane) + Cc1ccnc(CN)c1,0.164
CC(C)c1ccnc(CN)c1 + O[N+](=O)[O-] (nitric acid) = CC(C)c1cc(CN)ncc1[N+](=O)[O-] + O (water),-1.141
CC(C)c1ccnc(CN)c1 + ClCl (chlorine) = CC(C)c1ccnc(CN)c1Cl + Cl (hydrogen chloride),-1.175